## Computed electron affinities of radicals (gas phase, 298.15 K, ±0.6 kcal/mol)

radical: anion | electron affinity (kcal/mol)
[CH2]C(=O)Nc1cccc(OCN(C)C)c1: [CH2-]C(=O)Nc1cccc(OCN(C)C)c1 | 44.5
CC(=O)Nc1cccc(O[CH]C=O)c1: CC(=O)Nc1cccc(O[CH-]C=O)c1 | 45.4
[CH2]C(=O)Nc1cccc(OCC2CC2)c1: [CH2-]C(=O)Nc1cccc(OCC2CC2)c1 | 46.3
[CH2]C(=O)Nc1cccc(OCF)c1: [CH2-]C(=O)Nc1cccc(OCF)c1 | 47.5
[CH2]C(=O)Nc1cccc(OCC=O)c1: [CH2-]C(=O)Nc1cccc(OCC=O)c1 | 50.2
CC(=O)[N]c1cccc(OCC2CC2)c1: CC(=O)[N-]c1cccc(OCC2CC2)c1 | 61.9
CC(=O)[N]c1cccc(OCN(C)C)c1: CC(=O)[N-]c1cccc(OCN(C)C)c1 | 62.3
CC(=O)[N]c1cccc(OCF)c1: CC(=O)[N-]c1cccc(OCF)c1 | 64.4
CC(=O)[N]c1cccc(OCC=O)c1: CC(=O)[N-]c1cccc(OCC=O)c1 | 67.0